Bond dissociation enthalpies (computed, gas phase, 298.15 K, ±0.5 kcal/mol)

**Cc1cn[nH]c1**

bond  radicals formed                        bond dissociation enthalpy (kcal/mol)
C-H   Cc1[c][nH]nc1 + hydrogen atom ([H])    119.5
C-H   Cc1[c]n[nH]c1 + hydrogen atom ([H])    117.1
C-C   methyl radical ([CH3]) + [c]1cn[nH]c1  110.3
N-H   CC1=C[N]N=C1 + hydrogen atom ([H])     105.7
C-H   [CH2]c1cn[nH]c1 + hydrogen atom ([H])  91.1

**2-hydroxythiophene (Oc1cccs1)**

bond  radicals formed                      bond dissociation enthalpy (kcal/mol)
C-H   Oc1cc[c]s1 + hydrogen atom ([H])     118.0
C-H   Oc1[c]ccs1 + hydrogen atom ([H])     116.3
C-H   Oc1c[c]cs1 + hydrogen atom ([H])     115.1
C-O   hydroxyl radical ([OH]) + [c]1cccs1  110.6
O-H   [O]c1cccs1 + hydrogen atom ([H])     70.8

**CCN=CC[N+](=O)[O-]**

bond  radicals formed                                 bond dissociation enthalpy (kcal/mol)
C-H   [CH2]CN=CC[N+](=O)[O-] + hydrogen atom ([H])    102.4
C-H   CCN=[C]C[N+](=O)[O-] + hydrogen atom ([H])      98.5
C-H   CCN=C[CH][N+](=O)[O-] + hydrogen atom ([H])     88.3
C-C   [CH]=NCC + [CH2][N+](=O)[O-]                    88.2
C-H   C[CH]N=CC[N+](=O)[O-] + hydrogen atom ([H])     84.9
C-C   methyl radical ([CH3]) + [CH2]N=CC[N+](=O)[O-]  78.4
C-N   ethyl radical ([CH2]C) + [N]=CC[N+](=O)[O-]     77.6
C-N   [CH2]C=NCC + O=[N+][O-]                         48.0

**PC=CS**

bond  radicals formed                    bond dissociation enthalpy (kcal/mol)
C-H   PC=[C]S + hydrogen atom ([H])      103.2
C-H   P[C]=CS + hydrogen atom ([H])      102.3
C-S   [CH]=CP + sulfanyl radical ([SH])  85.5
C-P   [PH2] + [CH]=CS                    82.3
S-H   PC=C[S] + hydrogen atom ([H])      79.1
P-H   [PH]C=CS + hydrogen atom ([H])     73.9

**COC1CC(C)CO1**

bond  radicals formed                         bond dissociation enthalpy (kcal/mol)
C-H   [CH2]C1COC(OC)C1 + hydrogen atom ([H])  101.3
C-H   COC1[CH]C(C)CO1 + hydrogen atom ([H])   100.0
C-H   [CH2]OC1CC(C)CO1 + hydrogen atom ([H])  96.9
C-H   CO[C]1CC(C)CO1 + hydrogen atom ([H])    96.5
C-H   COC1C[C](C)CO1 + hydrogen atom ([H])    96.5
C-H   COC1CC(C)[CH]O1 + hydrogen atom ([H])   94.7
C-O   methoxy radical (C[O]) + CC1C[CH]OC1    89.7
C-C   COC1C[CH]CO1 + methyl radical ([CH3])   88.0
C-O   methyl radical ([CH3]) + CC1COC([O])C1  84.1

**Nc1ccc(S)cn1**

bond  radicals formed                        bond dissociation enthalpy (kcal/mol)
C-H   Nc1c[c]c(S)cn1 + hydrogen atom ([H])   112.9
C-H   Nc1[c]cc(S)cn1 + hydrogen atom ([H])   112.7
C-H   Nc1ccc(S)[c]n1 + hydrogen atom ([H])   108.2
C-N   amino radical ([NH2]) + Sc1cc[c]nc1    105.7
N-H   [NH]c1ccc(S)cn1 + hydrogen atom ([H])  93.0
C-S   Nc1cc[c]cn1 + sulfanyl radical ([SH])  89.0
S-H   Nc1ccc([S])cn1 + hydrogen atom ([H])   76.8

**O=C(O)CNC(F)F**

bond  radicals formed                         bond dissociation enthalpy (kcal/mol)
C-F   O=C(O)CN[CH]F + fluorine atom ([F])     120.9
O-H   [O]C(=O)CNC(F)F + hydrogen atom ([H])   111.5
C-O   O=[C]CNC(F)F + hydroxyl radical ([OH])  110.0
N-H   O=C(O)C[N]C(F)F + hydrogen atom ([H])   105.4
C-H   O=C(O)CN[C](F)F + hydrogen atom ([H])   100.8
C-N   [NH]CC(=O)O + F[CH]F                    95.9
C-C   O=[C]O + [CH2]NC(F)F                    87.1
C-N   [CH2]C(=O)O + [NH]C(F)F                 85.5
C-H   O=C(O)[CH]NC(F)F + hydrogen atom ([H])  84.1

**C=CCC(=C)COC=C**

bond  radicals formed                           bond dissociation enthalpy (kcal/mol)
C-H   [CH]=COCC(=C)CC=C + hydrogen atom ([H])   113.3
C-H   [CH]=C(CC=C)COC=C + hydrogen atom ([H])   112.1
C-H   [CH]=CCC(=C)COC=C + hydrogen atom ([H])   111.5
C-H   C=[C]OCC(=C)CC=C + hydrogen atom ([H])    110.7
C-H   C=[C]CC(=C)COC=C + hydrogen atom ([H])    108.2
C-O   C=CCC(=C)C[O] + vinyl radical ([CH]=C)    100.9
C-C   C=[C]CC=C + [CH2]OC=C                     97.7
C-C   vinyl radical ([CH]=C) + [CH2]C(=C)COC=C  88.0
C-C   allyl radical ([CH2]C=C) + C=[C]COC=C     86.2
C-H   C=CCC(=C)[CH]OC=C + hydrogen atom ([H])   84.7
C-H   C=C[CH]C(=C)COC=C + hydrogen atom ([H])   79.3
C-O   [CH2]C(=C)CC=C + C=C[O]                   52.4